Calculated geometry and vibrations (isolated molecules, Å, at the energy minimum):

C#CCCOC(=O)/C=C\c1ccco1, C11H10O3

24
C#CCCOC(=O)/C=C\c1ccco1
C 4.4145 -2.5864 2.1907
C 3.5288 -1.7793 2.0637
C 2.4200 -0.8406 1.9201
C 1.0861 -1.5598 2.0739
O 0.0045 -0.6219 2.0464
C -0.3899 -0.2246 0.8167
O 0.1225 -0.6295 -0.2010
C -1.4907 0.7362 0.9351
C -2.1223 1.3779 -0.0682
C -1.9611 1.3488 -1.4969
C -1.1892 0.7080 -2.4292
C -1.5986 1.1974 -3.7008
C -2.5866 2.0981 -3.4616
O -2.8256 2.2077 -2.1385
H 5.2060 -3.2855 2.2969
H 2.4606 -0.3654 0.9408
H 2.4949 -0.0602 2.6776
H 1.0196 -2.0422 3.0444
H 0.9560 -2.2957 1.2844
H -1.8070 0.9438 1.9462
H -2.9092 2.0591 0.2331
H -0.4316 -0.0178 -2.2084
H -1.2112 0.9172 -4.6637
H -3.1904 2.7147 -4.1017

Harmonic vibrations (cm^-1): 25, 41, 54, 79, 96, 145, 154, 201, 219, 280, 319, 349, 401, 440, 494, 607, 629, 635, 645, 647, 658, 748, 762, 767, 807, 834, 858, 901, 911, 923, 969, 975, 1008, 1041, 1045, 1074, 1103, 1118, 1170, 1208, 1215, 1239, 1264, 1294, 1316, 1339, 1412, 1422, 1467, 1488, 1501, 1521, 1608, 1673, 1767, 2178, 3060, 3093, 3109, 3157, 3167, 3211, 3263, 3288, 3311, 3464
Zero-point energy: 486 kJ/mol
Entropy at 298.15 K (vibrations below 60 cm^-1 counted as 60): 484.1 J/(mol K)
Rotational constants (GHz): 1.930, 0.263, 0.237

CN(C)[C@@H]1CO[C@@H](Br)C1, C6H12BrNO

21
CN(C)[C@@H]1CO[C@@H](Br)C1
C 1.9390 -0.6752 -0.6712
N 1.0068 -0.4710 0.4270
C 1.6700 0.2837 1.4803
C -0.1732 0.2500 -0.0282
C -1.2429 0.3545 1.0727
O -2.4941 -0.0392 0.4838
C -2.3535 -0.0638 -0.8771
Br -2.6883 1.7524 -1.6690
C -0.9245 -0.4675 -1.1505
H 2.2460 0.2733 -1.1387
H 2.8288 -1.1751 -0.2940
H 1.4922 -1.3081 -1.4341
H 1.0062 0.4109 2.3331
H 2.5502 -0.2611 1.8150
H 1.9873 1.2803 1.1365
H 0.1032 1.2596 -0.3690
H -1.3451 1.3660 1.4626
H -1.0405 -0.3406 1.8845
H -3.1328 -0.6714 -1.3180
H -0.8471 -1.5463 -0.9961
H -0.5878 -0.2115 -2.1495

Harmonic vibrations (cm^-1): 54, 78, 134, 182, 254, 262, 287, 313, 342, 389, 459, 497, 560, 630, 779, 854, 930, 943, 964, 984, 1054, 1067, 1093, 1102, 1130, 1149, 1181, 1209, 1235, 1256, 1268, 1304, 1315, 1332, 1357, 1380, 1419, 1444, 1473, 1484, 1497, 1502, 1510, 1518, 1519, 2944, 2948, 2952, 3050, 3068, 3087, 3090, 3128, 3132, 3136, 3153, 3174
Zero-point energy: 476 kJ/mol
Entropy at 298.15 K (vibrations below 60 cm^-1 counted as 60): 410.7 J/(mol K)
Rotational constants (GHz): 2.385, 0.569, 0.535